**Vibrations (computed, isolated molecules, harmonic)**

C#CC[P@@H]CC(=O)OC, C6H9O2P:

Vibrational wavenumbers, cm⁻¹: 17, 46, 114, 131, 155, 165, 202, 248, 312, 333, 398, 461, 573, 629, 646, 665, 682, 734, 756, 838, 884, 942, 960, 986, 1039, 1163, 1186, 1200, 1211, 1226, 1246, 1335, 1446, 1453, 1480, 1497, 1508, 1780, 2166, 2402, 3050, 3060, 3067, 3115, 3122, 3150, 3182, 3463
Zero-point energy: 3.746 eV
Entropy at 298.15 K (vibrations below 60 cm^-1 counted as 60): 429.5 J/(mol K)
Rotational constants (GHz): 2.328, 0.776, 0.689

C#CC[P@@H]C[C@@H]1CO1, C6H9OP:

Vibrational wavenumbers, cm⁻¹: 42, 64, 124, 150, 200, 258, 331, 372, 432, 461, 625, 642, 659, 698, 729, 792, 834, 863, 909, 948, 962, 981, 1079, 1103, 1163, 1174, 1209, 1229, 1244, 1255, 1292, 1432, 1449, 1466, 1532, 2167, 2407, 3044, 3059, 3102, 3111, 3112, 3133, 3208, 3465
Zero-point energy: 3.627 eV
Entropy at 298.15 K (vibrations below 60 cm^-1 counted as 60): 397.6 J/(mol K)
Rotational constants (GHz): 2.274, 1.278, 0.991

C#CC[P@@H]CCF, C5H8FP:

Vibrational wavenumbers, cm⁻¹: 43, 92, 129, 153, 236, 287, 332, 449, 462, 630, 647, 655, 672, 731, 797, 877, 945, 969, 983, 1026, 1102, 1205, 1220, 1248, 1253, 1325, 1422, 1452, 1454, 1522, 2168, 2411, 3044, 3059, 3060, 3100, 3111, 3118, 3462
Zero-point energy: 3.152 eV
Entropy at 298.15 K (vibrations below 60 cm^-1 counted as 60): 382.3 J/(mol K)
Rotational constants (GHz): 2.780, 1.499, 1.244

C#CC[P@@H]CCO, C5H9OP:

Vibrational wavenumbers, cm⁻¹: 55, 95, 146, 164, 244, 283, 341, 384, 462, 468, 623, 649, 651, 678, 726, 805, 870, 949, 962, 977, 1017, 1109, 1139, 1208, 1237, 1253, 1321, 1382, 1428, 1451, 1459, 1521, 2162, 2401, 3018, 3037, 3061, 3085, 3103, 3118, 3460, 3810
Zero-point energy: 3.491 eV
Entropy at 298.15 K (vibrations below 60 cm^-1 counted as 60): 383.5 J/(mol K)
Rotational constants (GHz): 2.498, 1.813, 1.336

C#CC[P@@H]CCc1ccccc1, C11H13P:

Vibrational wavenumbers, cm⁻¹: 45, 55, 60, 88, 159, 172, 210, 277, 337, 350, 364, 411, 461, 498, 557, 623, 628, 642, 650, 668, 709, 727, 761, 772, 816, 860, 894, 932, 946, 968, 981, 987, 1005, 1018, 1024, 1050, 1095, 1151, 1174, 1198, 1200, 1210, 1236, 1245, 1302, 1335, 1358, 1373, 1453, 1462, 1486, 1495, 1533, 1631, 1653, 2165, 2404, 3035, 3041, 3051, 3082, 3096, 3100, 3171, 3175, 3187, 3196, 3208, 3463
Zero-point energy: 5.558 eV
Entropy at 298.15 K (vibrations below 60 cm^-1 counted as 60): 457.5 J/(mol K)
Rotational constants (GHz): 1.115, 0.675, 0.563

C#CC[P@@H]CCl, C4H6ClP:

Vibrational wavenumbers, cm⁻¹: 47, 118, 159, 207, 306, 333, 446, 621, 643, 652, 691, 711, 765, 846, 873, 939, 988, 1170, 1188, 1231, 1252, 1443, 1458, 2173, 2410, 3059, 3086, 3112, 3153, 3463
Zero-point energy: 2.327 eV
Entropy at 298.15 K (vibrations below 60 cm^-1 counted as 60): 364.5 J/(mol K)
Rotational constants (GHz): 3.085, 1.518, 1.210